Computed acidities (isolated molecules, 298.15 K, from a machine-learned potential, ±0.02 eV)

CSc1ncc(CN)cn1

| ion formed | atom | deprotonation enthalpy (eV) |
| --- | --- | --- |
| CSc1ncc(C[NH-])cn1 | N | 16.487 |

CSc1ncc(CO)cn1

| ion formed | atom | deprotonation enthalpy (eV) |
| --- | --- | --- |
| CSc1ncc(C[O-])cn1 | O | 15.602 |